## Effects of one substituent (calculated, gas phase, 298.15 K, ±0.7 kcal/mol)

### Addition of hydrogen cyanide to the carbonyl group with C#N

substituent: molecule, product, reaction enthalpy (kcal/mol)
- aminomethyl: N#Cc1cccc(C(=O)CCN)c1, N#Cc1cccc(C(O)(C#N)CCN)c1, -11.7
- methoxycarbonyl: COC(=O)CC(=O)c1cccc(C#N)c1, COC(=O)CC(O)(C#N)c1cccc(C#N)c1, -11.7
- fluoro: N#Cc1cccc(C(=O)CF)c1, N#Cc1cccc(C(O)(C#N)CF)c1, -11.2
- acetoxy: CC(=O)OCC(=O)c1cccc(C#N)c1, CC(=O)OCC(O)(C#N)c1cccc(C#N)c1, -10.5
- methylsulfonyl: CS(=O)(=O)CC(=O)c1cccc(C#N)c1, CS(=O)(=O)CC(O)(C#N)c1cccc(C#N)c1, -9.7
- phenyl: N#Cc1cccc(C(=O)Cc2ccccc2)c1, N#Cc1cccc(C(O)(C#N)Cc2ccccc2)c1, -9.6
- hydroxymethyl: N#Cc1cccc(C(=O)CCO)c1, N#Cc1cccc(C(O)(C#N)CCO)c1, -9.2
- ethyl: CCCC(=O)c1cccc(C#N)c1, CCCC(O)(C#N)c1cccc(C#N)c1, -8.4

### Bond dissociation enthalpy

substituent: molecule, product, bond dissociation enthalpy (kcal/mol)
- isopropyl: CC(C)c1cc2ccc(O)cc2o1, CC(C)c1[c]c2ccc(O)cc2o1 + [H], 120.0
- amino: Nc1cc2ccc(O)cc2o1, Nc1[c]c2ccc(O)cc2o1 + [H], 120.8
- cyano: N#Cc1cc2ccc(O)cc2o1, N#Cc1[c]c2ccc(O)cc2o1 + [H], 121.0
- bromo: Oc1ccc2cc(Br)oc2c1, Oc1ccc2[c]c(Br)oc2c1 + [H], 121.2
- methylsulfonyl: CS(=O)(=O)c1cc2ccc(O)cc2o1, CS(=O)(=O)c1[c]c2ccc(O)cc2o1 + [H], 121.8
- hydroxy: Oc1ccc2cc(O)oc2c1, Oc1ccc2[c]c(O)oc2c1 + [H], 121.8
- fluoro: Oc1ccc2cc(F)oc2c1, Oc1ccc2[c]c(F)oc2c1 + [H], 122.0
- nitro: O=[N+]([O-])c1cc2ccc(O)cc2o1, O=[N+]([O-])c1[c]c2ccc(O)cc2o1 + [H], 122.1